Conformers of COCC(=O)/C=C(\O)Cl, computed (isolated molecules, atoms numbered as in the SMILES, hydrogens last, machine-learned potential, ±0.4 kJ/mol):

conformer: shape | ΔE (kJ/mol)
- 1: C1-O2-C3-C4 -179°; O2-C3-C4-O5 -180°; C3-C4-C6-C7 -180°; C6-C7-O8-H16 0°; hydrogen bond O8-H···O5 1.58 Å | 0.00
- 2: C1-O2-C3-C4 -77°; O2-C3-C4-O5 162°; C3-C4-C6-C7 -178°; C6-C7-O8-H16 1°; hydrogen bond O8-H···O5 1.58 Å | 0.78
- 3: C1-O2-C3-C4 -75°; O2-C3-C4-O5 2°; C3-C4-C6-C7 180°; C6-C7-O8-H16 0°; hydrogen bond O8-H···O5 1.61 Å | 6.58
- 4: C1-O2-C3-C4 180°; O2-C3-C4-O5 0°; C3-C4-C6-C7 180°; C6-C7-O8-H16 0°; hydrogen bond O8-H···O5 1.60 Å | 12.18
- 5: C1-O2-C3-C4 -66°; O2-C3-C4-O5 134°; C3-C4-C6-C7 0°; C6-C7-O8-H16 16°; hydrogen bond O8-H···O2 1.61 Å | 25.58